Bond strengths, calculated (isolated molecules, 298.15 K, some bonds left out, machine-learned potential, ±0.6 kcal/mol)

**CSc1cccc(C(=O)CCl)c1**

bond	radicals formed	bond dissociation enthalpy (kcal/mol)
C-H	CSc1[c]ccc(C(=O)CCl)c1 + hydrogen atom, [H]	113.5
C-H	CSc1c[c]cc(C(=O)CCl)c1 + hydrogen atom, [H]	113.0
C-H	CSc1cc[c]c(C(=O)CCl)c1 + hydrogen atom, [H]	112.8
C-H	CSc1[c]c(C(=O)CCl)ccc1 + hydrogen atom, [H]	111.6
C-C	CSc1c[c]ccc1 + O=[C]CCl	97.6
C-H	[CH2]Sc1cccc(C(=O)CCl)c1 + hydrogen atom, [H]	94.6
C-H	CSc1cccc(C(=O)[CH]Cl)c1 + hydrogen atom, [H]	90.0
C-S	C[S] + O=C(CCl)c1c[c]ccc1	87.0
C-C	CSc1cccc([C]=O)c1 + [CH2]Cl	79.5
C-Cl	[CH2]C(=O)c1cccc(SC)c1 + chlorine atom, [Cl]	75.4
C-S	methyl radical, [CH3] + O=C(CCl)c1cccc([S])c1	68.6

**OCCc1nnno1**

bond	radicals formed	bond dissociation enthalpy (kcal/mol)
O-H	[O]CCc1nnno1 + hydrogen atom, [H]	107.9
C-O	hydroxyl radical, [OH] + [CH2]Cc1nnno1	97.0
C-H	O[CH]Cc1nnno1 + hydrogen atom, [H]	95.7
C-H	OC[CH]c1nnno1 + hydrogen atom, [H]	93.8
C-C	[CH2]O + [CH2]c1nnno1	81.3

**CCc1cccc(NCS(C)(=O)=O)c1**

bond	radicals formed	bond dissociation enthalpy (kcal/mol)
C-H	CCc1[c]ccc(NCS(C)(=O)=O)c1 + hydrogen atom, [H]	113.6
C-H	CCc1c[c]cc(NCS(C)(=O)=O)c1 + hydrogen atom, [H]	112.6
C-H	CCc1cc[c]c(NCS(C)(=O)=O)c1 + hydrogen atom, [H]	112.4
C-H	CCc1[c]c(NCS(C)(=O)=O)ccc1 + hydrogen atom, [H]	111.9
C-H	[CH2]S(=O)(=O)CNc1cccc(CC)c1 + hydrogen atom, [H]	104.2
C-C	ethyl radical, [CH2]C + CS(=O)(=O)CNc1c[c]ccc1	102.5
C-N	CCc1c[c]ccc1 + CS(=O)(=O)C[NH]	102.0
C-H	[CH2]Cc1cccc(NCS(C)(=O)=O)c1 + hydrogen atom, [H]	101.6
N-H	CCc1cccc([N]CS(C)(=O)=O)c1 + hydrogen atom, [H]	88.8
C-H	CCc1cccc(N[CH]S(C)(=O)=O)c1 + hydrogen atom, [H]	87.7
C-H	C[CH]c1cccc(NCS(C)(=O)=O)c1 + hydrogen atom, [H]	87.7
C-C	methyl radical, [CH3] + [CH2]c1cccc(NCS(C)(=O)=O)c1	77.9
C-N	CCc1cccc([NH])c1 + [CH2]S(C)(=O)=O	76.6
C-S	CCc1cccc(NC[S](=O)=O)c1 + methyl radical, [CH3]	68.1
C-S	[CH2]Nc1cccc(CC)c1 + C[S](=O)=O	63.8

**CC(=O)NC1CC(C(N)=O)CCC1=O**

bond	radicals formed	bond dissociation enthalpy (kcal/mol)
N-H	CC(=O)NC1CC(C([NH])=O)CCC1=O + hydrogen atom, [H]	115.1
N-H	CC(=O)[N]C1CC(C(N)=O)CCC1=O + hydrogen atom, [H]	112.4
C-N	CC(=O)NC1CC([C]=O)CCC1=O + amino radical, [NH2]	102.0
C-N	acetyl radical, C[C]=O + [NH]C1CC(C(N)=O)CCC1=O	101.4
C-H	CC(=O)NC1CC(C(N)=O)[CH]CC1=O + hydrogen atom, [H]	99.4
C-H	CC(=O)NC1[CH]C(C(N)=O)CCC1=O + hydrogen atom, [H]	98.9
C-H	[CH2]C(=O)NC1CC(C(N)=O)CCC1=O + hydrogen atom, [H]	98.4
C-N	CC([NH])=O + NC(=O)C1C[CH]C(=O)CC1	95.4
C-H	CC(=O)NC1C[C](C(N)=O)CCC1=O + hydrogen atom, [H]	94.3
C-H	CC(=O)NC1CC(C(N)=O)C[CH]C1=O + hydrogen atom, [H]	92.3
C-C	methyl radical, [CH3] + NC(=O)C1CCC(=O)C(N[C]=O)C1	90.9
C-C	CC(=O)NC1C[CH]CCC1=O + N[C]=O	89.0
C-H	CC(=O)N[C]1CC(C(N)=O)CCC1=O + hydrogen atom, [H]	84.6

**CSC1CCN(NC(C)=O)C(=O)C1**

bond	radicals formed	bond dissociation enthalpy (kcal/mol)
C-H	CSC1[CH]CN(NC(C)=O)C(=O)C1 + hydrogen atom, [H]	99.9
C-H	[CH2]C(=O)NN1CCC(SC)CC1=O + hydrogen atom, [H]	98.5
N-H	CSC1CCN([N]C(C)=O)C(=O)C1 + hydrogen atom, [H]	94.4
C-H	[CH2]SC1CCN(NC(C)=O)C(=O)C1 + hydrogen atom, [H]	93.9
C-H	CSC1[CH]C(=O)N(NC(C)=O)CC1 + hydrogen atom, [H]	93.9
C-H	CSC1C[CH]N(NC(C)=O)C(=O)C1 + hydrogen atom, [H]	93.5
C-H	CS[C]1CCN(NC(C)=O)C(=O)C1 + hydrogen atom, [H]	92.7
C-C	CSC1CCN(N[C]=O)C(=O)C1 + methyl radical, [CH3]	89.7
N-N	CSC1CC[N]C(=O)C1 + CC([NH])=O	82.2
C-N	CSC1CCN([NH])C(=O)C1 + acetyl radical, C[C]=O	76.1
C-S	methyl radical, [CH3] + CC(=O)NN1CCC([S])CC1=O	74.3
C-S	C[S] + CC(=O)NN1CC[CH]CC1=O	72.6

**O=C(NC[N+](=O)[O-])c1cccc(O)c1**

bond	radicals formed	bond dissociation enthalpy (kcal/mol)
C-H	O=C(NC[N+](=O)[O-])c1cc[c]c(O)c1 + hydrogen atom, [H]	114.2
C-H	O=C(NC[N+](=O)[O-])c1c[c]cc(O)c1 + hydrogen atom, [H]	113.2
C-H	O=C(NC[N+](=O)[O-])c1[c]c(O)ccc1 + hydrogen atom, [H]	113.1
C-O	O=C(NC[N+](=O)[O-])c1c[c]ccc1 + hydroxyl radical, [OH]	112.4
C-H	O=C(NC[N+](=O)[O-])c1[c]ccc(O)c1 + hydrogen atom, [H]	112.2
N-H	O=C([N]C[N+](=O)[O-])c1cccc(O)c1 + hydrogen atom, [H]	109.9
C-C	O=[C]NC[N+](=O)[O-] + Oc1c[c]ccc1	104.4
C-N	O=[C]c1cccc(O)c1 + [NH]C[N+](=O)[O-]	96.0
C-N	[NH]C(=O)c1cccc(O)c1 + [CH2][N+](=O)[O-]	95.7
O-H	[O]c1cccc(C(=O)NC[N+](=O)[O-])c1 + hydrogen atom, [H]	89.3
C-H	O=C(N[CH][N+](=O)[O-])c1cccc(O)c1 + hydrogen atom, [H]	88.1
C-N	[CH2]NC(=O)c1cccc(O)c1 + O=[N+][O-]	55.0

**CC(=O)Oc1ccnc(C(C)(C)C)c1**

bond	radicals formed	bond dissociation enthalpy (kcal/mol)
C-H	CC(=O)Oc1[c]cnc(C(C)(C)C)c1 + hydrogen atom, [H]	114.3
C-H	CC(=O)Oc1[c]c(C(C)(C)C)ncc1 + hydrogen atom, [H]	112.3
C-H	CC(=O)Oc1c[c]nc(C(C)(C)C)c1 + hydrogen atom, [H]	106.8
C-H	[CH2]C(C)(C)c1cc(OC(C)=O)ccn1 + hydrogen atom, [H]	102.4
C-O	CC([O])=O + CC(C)(C)c1c[c]ccn1	99.5
C-H	[CH2]C(=O)Oc1ccnc(C(C)(C)C)c1 + hydrogen atom, [H]	98.5
C-C	CC(=O)Oc1c[c]ncc1 + tert-butyl radical, C[C](C)C	96.7
C-C	methyl radical, [CH3] + CC(C)(C)c1cc(O[C]=O)ccn1	93.2
C-O	acetyl radical, C[C]=O + CC(C)(C)c1cc([O])ccn1	81.1
C-C	C[C](C)c1cc(OC(C)=O)ccn1 + methyl radical, [CH3]	76.3